## Bond dissociation enthalpies of BrC1CS1 (calculated, gas phase, 298.15 K, machine-learned potential, ±0.4 kcal/mol)

| bond | radicals formed | bond dissociation enthalpy (kcal/mol) |
| --- | --- | --- |
| C-Br | [Br] + [CH]1CS1 | 69.1 |
| C-H | Br[C]1CS1 + [H] | 99.1 |
| C-H | BrC1[CH]S1 + [H] | 99.3 |